## Enthalpies of isomers, calculated (gas phase, 298.15 K)

### C16H24N4O3 (±1 kcal/mol)

| isomer | enthalpy above the lowest of these (kcal/mol) |
| --- | --- |
| CN(C)[C@H]1[C@H](CN)C[C@H](C(=O)O)C[C@H]1NC(=O)c1cccnc1 | 0.0 |
| CCCOc1nnc(CC)nc1CC(=O)[C@H]1CC[C@@H](C(N)=O)C1 | 17.6 |
| COc1cnnc(C(=O)N[C@]23CCC[C@@H]2CCCCNC3)c1O | 32.1 |
| C=CN(C)[C@]1(/N=C/c2ccc(CO)nc2)CCON[C@@H](OC)C1 | 99.7 |
| CN[C@H]1C[C@@H]2CCC[C@]2(C#CO[C@@H](CO)Cc2nnon2)[C@H]1C | 128.9 |

### C14H24BN5O3 (±0.3 kcal/mol)

| isomer | enthalpy above the lowest of these (kcal/mol) |
| --- | --- |
| C[C@H](CNC(=O)[C@]12CCNC[C@H]1C[C@@H](B(O)O)N2)c1cn[nH]c1 | 0.0 |
| C[C@H](CNC(=O)[C@]12CCNC[C@@H]1C[C@H](B(O)O)N2)c1cn[nH]c1 | 5.0 |
| C[C@H](CNC(=O)[C@]12CCNC[C@H]1C[C@H](B(O)O)N2)c1cn[nH]c1 | 6.0 |
| C[C@H](CNC(=O)[C@]12CCNC[C@@H]1C[C@@H](B(O)O)N2)c1cn[nH]c1 | 8.9 |

### C15H27N3O2 (±0.3 kcal/mol)

| isomer | enthalpy above the lowest of these (kcal/mol) |
| --- | --- |
| NC(=O)C[C@H]([C@@H]1CC[C@H]2CCN[C@@H]2O1)N1CCCCC1 | 0.0 |
| NC(=O)C[C@H]([C@H]1CC[C@@H]2CCN[C@H]2O1)N1CCCCC1 | 0.1 |
| NC(=O)C[C@H]([C@H]1CC[C@@H]2CCN[C@@H]2O1)N1CCCCC1 | 1.9 |
| NC(=O)C[C@H]([C@H]1CC[C@H]2CCN[C@@H]2O1)N1CCCCC1 | 3.8 |

### C5H9NO2 (±0.4 kcal/mol)

| isomer | enthalpy above the lowest of these (kcal/mol) |
| --- | --- |
| NC(=O)CCCC=O | 0.0 |
| CC(=O)NC/C=C\O | 7.6 |
| CC(=O)O/C=C(/C)N | 9.5 |
| CC(=O)O/C=C/CN | 18.7 |
| C=COC(=O)CCN | 19.0 |
| NC(=O)CC[C@H]1CO1 | 22.4 |
| C=CCC(=O)[C@H](N)O | 24.2 |
| COC(=O)[C@H]1CCN1 | 30.0 |
| C=C[C@H](CO)OC=N | 36.4 |
| COC/N=C/CC=O | 43.5 |
| C#CC[C@](N)(O)OC | 50.4 |
| C=CCCC[N+](=O)[O-] | 81.3 |

### C8H9N5S2 (±0.7 kcal/mol)

| isomer | enthalpy above the lowest of these (kcal/mol) |
| --- | --- |
| c1nsnc1NCc1nc2c([nH]1)CCS2 | 0.0 |
| CSc1cnccc1CNc1nnsn1 | 14.2 |

### C8H7FN2O2 (±0.2 kcal/mol)

| isomer | enthalpy above the lowest of these (kcal/mol) |
| --- | --- |
| Nc1cccc(F)c1/C=C/[N+](=O)[O-] | 0.0 |
| Nc1cccc(F)c1/C=C\[N+](=O)[O-] | 4.1 |

### C7H9F3O2 (±0.5 kcal/mol)

| isomer | enthalpy above the lowest of these (kcal/mol) |
| --- | --- |
| C=C[C@H](O/C=C/CO)C(F)(F)F | 0.0 |
| FC(F)(F)O/C=C/OCC1CC1 | 7.2 |
| C=C[C@H](O/C=C\OC)C(F)(F)F | 10.9 |

### C11H12N4O (±0.7 kcal/mol)

| isomer | enthalpy above the lowest of these (kcal/mol) |
| --- | --- |
| Cc1ccc(NC(=O)Nc2cc[nH]c2)nc1 | 0.0 |
| Cc1n[nH]nc1CC(=O)Nc1ccccc1 | 19.4 |
| CNc1ccc([C@H](O)c2nccnn2)cc1 | 51.9 |